Bonds broken and formed (computed, gas phase, 298.15 K, bond dissociation enthalpies in kcal/mol, machine-learned potential, ±0.5 kcal/mol)

O=Cc1cc(C(=O)O)[nH]n1 + hydrogen, [H][H] -> formic acid, O=CO + O=Cc1cc[nH]n1; broken C-C in O=Cc1cc(C(=O)O)[nH]n1 113.4, H-H in hydrogen, [H][H] 104.1; formed C-H in formic acid, O=CO 98.4, C-H in O=Cc1cc[nH]n1 119.9; ΔH 217.5 - 218.3 = -0.8 kcal/mol